**Enthalpies of homolysis (computed, gas phase, 298.15 K, ±2 kJ/mol)**

CC(C)C1CCCCO1:

| bond | radicals formed | enthalpy of homolysis (kJ/mol) |
| --- | --- | --- |
| C-C | isopropyl radical, C[CH]C + [CH]1CCCCO1 | 360 |
| C-C | methyl radical, [CH3] + C[CH]C1CCCCO1 | 372 |
| C-H | CC(C)[C]1CCCCO1 + hydrogen atom, [H] | 398 |
| C-H | CC(C)C1CCC[CH]O1 + hydrogen atom, [H] | 402 |
| C-H | C[C](C)C1CCCCO1 + hydrogen atom, [H] | 410 |
| C-H | CC(C)C1C[CH]CCO1 + hydrogen atom, [H] | 413 |
| C-H | CC(C)C1[CH]CCCO1 + hydrogen atom, [H] | 419 |
| C-H | CC(C)C1CC[CH]CO1 + hydrogen atom, [H] | 420 |
| C-H | [CH2]C(C)C1CCCCO1 + hydrogen atom, [H] | 425 |

[O-][N+]#COC(F)(F)F:

| bond | radicals formed | enthalpy of homolysis (kJ/mol) |
| --- | --- | --- |
| C-O | [O]C#[N+][O-] + F[C](F)F | 187 |
| C-O | [C]#[N+][O-] + [O]C(F)(F)F | 331 |
| C-F | [O-][N+]#CO[C](F)F + fluorine atom, [F] | 534 |

C=COCC=CCCl:

| bond | radicals formed | enthalpy of homolysis (kJ/mol) |
| --- | --- | --- |
| C-O | C=C[O] + [CH2]C=CCCl | 209 |
| C-Cl | [CH2]C=CCOC=C + chlorine atom, [Cl] | 291 |
| C-H | C=CO[CH]C=CCCl + hydrogen atom, [H] | 344 |
| C-H | C=COCC=C[CH]Cl + hydrogen atom, [H] | 355 |
| C-C | [CH2]OC=C + [CH]=CCCl | 417 |
| C-C | [CH]=CCOC=C + [CH2]Cl | 417 |
| C-O | vinyl radical, [CH]=C + [O]CC=CCCl | 424 |
| C-H | C=COCC=[C]CCl + hydrogen atom, [H] | 456 |
| C-H | C=COC[C]=CCCl + hydrogen atom, [H] | 461 |
| C-H | C=[C]OCC=CCCl + hydrogen atom, [H] | 461 |
| C-H | [CH]=COCC=CCCl + hydrogen atom, [H] | 472 |

COc1cc(CO)no1:

| bond | radicals formed | enthalpy of homolysis (kJ/mol) |
| --- | --- | --- |
| C-O | methyl radical, [CH3] + [O]c1cc(CO)no1 | 235 |
| C-H | COc1cc([CH]O)no1 + hydrogen atom, [H] | 349 |
| C-O | [CH2]c1cc(OC)on1 + hydroxyl radical, [OH] | 352 |
| C-H | [CH2]Oc1cc(CO)no1 + hydrogen atom, [H] | 418 |
| C-C | COc1c[c]no1 + [CH2]O | 436 |
| O-H | COc1cc(C[O])no1 + hydrogen atom, [H] | 444 |
| C-O | methoxy radical, C[O] + OCc1c[c]on1 | 457 |
| C-H | COc1[c]c(CO)no1 + hydrogen atom, [H] | 511 |

C=CC1CC1C:

| bond | radicals formed | enthalpy of homolysis (kJ/mol) |
| --- | --- | --- |
| C-H | C=C[C]1CC1C + hydrogen atom, [H] | 397 |
| C-H | [CH2]C1CC1C=C + hydrogen atom, [H] | 406 |
| C-C | C=CC1[CH]C1 + methyl radical, [CH3] | 407 |
| C-H | C=CC1C[C]1C + hydrogen atom, [H] | 438 |
| C-H | C=[C]C1CC1C + hydrogen atom, [H] | 444 |
| C-H | C=CC1[CH]C1C + hydrogen atom, [H] | 452 |
| C-C | vinyl radical, [CH]=C + CC1[CH]C1 | 459 |
| C-H | [CH]=CC1CC1C + hydrogen atom, [H] | 468 |

CC(=O)COC=CC#N:

| bond | radicals formed | enthalpy of homolysis (kJ/mol) |
| --- | --- | --- |
| C-O | [CH2]C(C)=O + N#CC=C[O] | 241 |
| C-C | acetyl radical, C[C]=O + [CH2]OC=CC#N | 339 |
| C-C | methyl radical, [CH3] + N#CC=COC[C]=O | 362 |
| C-H | CC(=O)[CH]OC=CC#N + hydrogen atom, [H] | 371 |
| C-H | [CH2]C(=O)COC=CC#N + hydrogen atom, [H] | 402 |
| C-O | CC(=O)C[O] + [CH]=CC#N | 432 |
| C-H | CC(=O)COC=[C]C#N + hydrogen atom, [H] | 453 |
| C-H | CC(=O)CO[C]=CC#N + hydrogen atom, [H] | 465 |
| C-C | [CH]=COCC(C)=O + [C]#N | 561 |